# Isomers, calculated (isolated molecules, 298.15 K)

## C7H10O4 (±2 kJ/mol)

isomer,ΔH relative to the lowest isomer listed (kJ/mol)
CCC(=O)CC(=O)OC(C)=O,0.0
COC(=O)/C(C)=C/OC(C)=O,40.2
CC(=O)[C@@H](O)/C=C/CC(=O)O,49.6
COC(=O)C(=O)C(=O)C(C)C,96.6
O=CCOC(=O)OCC1CC1,150.8
COC(=O)[C@@H](O)/C=C/[C@H]1CO1,220.2
C#CCOCOCCC(=O)O,249.5
C#CCOCOCOC(C)=O,272.8

## C14H30N4O3Si (±1.3 kJ/mol)

isomer,ΔH relative to the lowest isomer listed (kJ/mol)
CCO[C@@H](C)C[C@H](c1nnc([Si](C)(C)C)[nH]1)[C@@H](N)O[C@@H](C)O,0.0
CCO[C@@H](C)C[C@@H](c1nnc([Si](C)(C)C)[nH]1)[C@@H](N)O[C@@H](C)O,2.1
CCO[C@@H](C)C[C@@H](c1nnc([Si](C)(C)C)[nH]1)[C@H](N)O[C@H](C)O,6.2
CCO[C@@H](C)C[C@H](c1nnc([Si](C)(C)C)[nH]1)[C@@H](N)O[C@H](C)O,11.9

## C16H12O2 (±3 kJ/mol)

isomer,ΔH relative to the lowest isomer listed (kJ/mol)
COC(=O)c1cccc2ccc3ccccc3c12,0.0
Oc1ccccc1Oc1ccc2ccccc2c1,57.6

## C4H9ClFNO (±1.5 kJ/mol)

isomer,ΔH relative to the lowest isomer listed (kJ/mol)
N[C@@](O)(CCl)CCF,0.0
N[C@@](O)(CF)CCCl,5.0

## C5H9ClO (±0.7 kJ/mol)

isomer,ΔH relative to the lowest isomer listed (kJ/mol)
CCO/C=C/CCl,0.0
CCO/C=C\CCl,6.3

## C6H10O2 (±0.8 kJ/mol)

isomer,ΔH relative to the lowest isomer listed (kJ/mol)
C=C[C@@H]1C[C@H](O)CO1,0.0
C=C[C@@H]1C[C@@H](O)CO1,2.4